## Computed conformers (isolated molecules, atoms numbered as in the SMILES, hydrogens last, from a machine-learned potential, ±0.1 kcal/mol)

### CCc1[nH]nnc1NC(=O)Nc1cncc(C(C)=O)c1

conformer: shape | ΔE (kcal/mol)
1: C1-C2-C3-N4 -60°; N6-C7-N8-C9 19°; C7-N8-C9-O10 170°; N8-C9-N11-C12 178°; C9-N11-C12-C13 -178°; hydrogen bond N11-H···N6 1.91 Å | 0.00
2: C1-C2-C3-N4 93°; N6-C7-N8-C9 4°; C7-N8-C9-O10 178°; N8-C9-N11-C12 -179°; C9-N11-C12-C13 179°; hydrogen bond N11-H···N6 1.90 Å | 0.32
3: C1-C2-C3-N4 101°; N6-C7-N8-C9 -8°; C7-N8-C9-O10 -175°; N8-C9-N11-C12 -179°; C9-N11-C12-C13 -179°; hydrogen bond N11-H···N6 1.90 Å | 0.34
4: C1-C2-C3-N4 94°; N6-C7-N8-C9 1°; C7-N8-C9-O10 180°; N8-C9-N11-C12 -180°; C9-N11-C12-C13 0°; hydrogen bond N11-H···N6 1.89 Å | 0.34
5: C1-C2-C3-N4 92°; N6-C7-N8-C9 13°; C7-N8-C9-O10 173°; N8-C9-N11-C12 179°; C9-N11-C12-C13 177°; hydrogen bond N11-H···N6 1.90 Å | 0.36

### FC(F)(OCCl)c1cccc(Oc2cc3cncnc3cn2)c1

1: F1-C2-O4-C5 48°; C2-O4-C5-Cl6 -99°; F1-C2-C7-C8 67°; C10-C11-O12-C13 125°; C11-O12-C13-C14 161° | 0.00
2: F1-C2-O4-C5 -48°; C2-O4-C5-Cl6 99°; F1-C2-C7-C8 102°; C10-C11-O12-C13 85°; C11-O12-C13-C14 -177° | 0.12
3: F1-C2-O4-C5 65°; C2-O4-C5-Cl6 98°; F1-C2-C7-C8 -167°; C10-C11-O12-C13 94°; C11-O12-C13-C14 -178° | 0.38
4: F1-C2-O4-C5 51°; C2-O4-C5-Cl6 -97°; F1-C2-C7-C8 -144°; C10-C11-O12-C13 77°; C11-O12-C13-C14 -175° | 0.44
5: F1-C2-O4-C5 64°; C2-O4-C5-Cl6 97°; F1-C2-C7-C8 -154°; C10-C11-O12-C13 76°; C11-O12-C13-C14 -171° | 0.45

### O/N=C/[C@H]1CC[C@H](C#CN2CCCC[C@@H]3NCNC[C@@H]32)CC1

1: H23-O1-N2-C3 180°; N2-C3-C4-C5 118°; C3 on C4 equatorial; C8 on C7 equatorial; C14 on C15 axial; N10 on C20 equatorial | 0.00
2: H23-O1-N2-C3 -180°; N2-C3-C4-C5 119°; C3 on C4 equatorial; C8 on C7 equatorial; C14 on C15 axial; N10 on C20 equatorial | 0.02
3: H23-O1-N2-C3 180°; N2-C3-C4-C5 -5°; C3 on C4 equatorial; C8 on C7 equatorial; C14 on C15 axial; N10 on C20 equatorial | 0.31
4: H23-O1-N2-C3 -180°; N2-C3-C4-C5 120°; C3 on C4 equatorial; C8 on C7 equatorial; C14 on C15 equatorial; N10 on C20 axial | 1.30
5: H23-O1-N2-C3 -180°; N2-C3-C4-C5 119°; C3 on C4 equatorial; C8 on C7 equatorial; C14 on C15 equatorial; N10 on C20 axial | 1.37

### O/N=C/[C@H]1CC[C@H](C#CN2CCCC[C@@H]3NCNC[C@H]32)CC1

1: H23-O1-N2-C3 -180°; N2-C3-C4-C5 114° | 0.00
2: H23-O1-N2-C3 180°; N2-C3-C4-C5 113° | 0.03
3: H23-O1-N2-C3 -180°; N2-C3-C4-C5 119° | 0.40
4: H23-O1-N2-C3 180°; N2-C3-C4-C5 -4° | 0.78
5: H23-O1-N2-C3 180°; N2-C3-C4-C5 119° | 1.24

### COCC[C@@H](Br)C(C)C

1: C1-O2-C3-C4 -177°; O2-C3-C4-C5 61°; C3-C4-C5-Br6 69°; C4-C5-C7-C8 175° | 0.00
2: C1-O2-C3-C4 -176°; O2-C3-C4-C5 61°; C3-C4-C5-Br6 68°; C4-C5-C7-C8 72° | 0.52
3: C1-O2-C3-C4 -178°; O2-C3-C4-C5 -54°; C3-C4-C5-Br6 180°; C4-C5-C7-C8 176° | 0.85
4: C1-O2-C3-C4 -177°; O2-C3-C4-C5 58°; C3-C4-C5-Br6 63°; C4-C5-C7-C8 176° | 0.97
5: C1-O2-C3-C4 179°; O2-C3-C4-C5 176°; C3-C4-C5-Br6 68°; C4-C5-C7-C8 174° | 1.31

### CSCC(=O)C=[N+]=[N-]

1: C1-S2-C3-C4 -62°; S2-C3-C4-O5 103°; C3-C4-C6-N7 178° | 0.00
2: C1-S2-C3-C4 173°; S2-C3-C4-O5 108°; C3-C4-C6-N7 -2° | 3.41